Reaction enthalpies from bond strengths (calculated, gas phase, 298.15 K, bond dissociation enthalpies in kcal/mol, from a machine-learned potential, ±0.5 kcal/mol)

CC(=O)C=C(O)O + Br → CC(=O)Br + C=C(O)O: ΔH 17.0 kcal/mol
  broken: C-C in CC(=O)C=C(O)O 115.4, Br-H in Br 87.2
  formed: C-Br in CC(=O)Br 69.3, C-H in C=C(O)O 116.3

CC(=O)C=C(O)P(C)C + ClCl → CP(C)C(O)=CC(=O)CCl + Cl: ΔH -25.2 kcal/mol
  broken: C-H in CC(=O)C=C(O)P(C)C 96.1, Cl-Cl in ClCl 57.8
  formed: C-Cl in CP(C)C(O)=CC(=O)CCl 76.1, H-Cl in Cl 103.0